Calculated heats of reaction (isolated molecules, 298.15 K, ±4 kJ/mol)

reaction: type | reaction enthalpy (kJ/mol) | ΔG (kJ/mol)
CC=CC(=NOCNC(C)=O)c1nnon1 + [H][H] ⇌ CC=CC(NOCNC(C)=O)c1nnon1: hydrogenation of the C=N bond | -55.9 | -16.2